**Electron affinities of radicals, calculated (isolated molecules, 298.15 K, ±2 kJ/mol)**

radical: anion; electron affinity (kJ/mol)
[NH]CC=NOC(=O)CC(=O)O: [NH-]CC=NOC(=O)CC(=O)O; 189
[CH2]C(=O)OCC(N)(C#N)Oc1ccccc1: [CH2-]C(=O)OCC(N)(C#N)Oc1ccccc1; 235
CSCC([O])=Cc1ccc([N+](=O)[O-])cc1: CSCC([O-])=Cc1ccc([N+](=O)[O-])cc1; 280
NCC=NOC(=O)[CH]C(=O)O: NCC=NOC(=O)[CH-]C(=O)O; 310
COC(=O)C([O])(C#N)Cc1ccc(F)cc1: COC(=O)C([O-])(C#N)Cc1ccc(F)cc1; 335
N#CN1CC(Br)c2c1cnnc2[S]: N#CN1CC(Br)c2c1cnnc2[S-]; 340
NCC=NOC(=O)CC([O])=O: NCC=NOC(=O)CC(=O)[O-]; 393